Conformers (calculated, gas phase, atoms numbered as in the SMILES, hydrogens last, from a machine-learned potential, ±0.4 kJ/mol)

**O=C[C@@H]1C[N@@]1Oc1ccccc1**

conformer: shape | ΔE (kJ/mol)
1: O1-C2-C3-C4 -141°; C4-N5-O6-C7 162°; N5-O6-C7-C8 -1° | 0.0
2: O1-C2-C3-C4 -137°; C4-N5-O6-C7 -101°; N5-O6-C7-C8 1° | 2.0

**O=CN1C[C@@H]1[C@@H]1CO1**

1: O1-C2-N3-C4 41°; C4-C5-C6-C7 -64° | 0.0
2: O1-C2-N3-C4 -114°; C4-C5-C6-C7 59° | 2.1
3: O1-C2-N3-C4 -40°; C4-C5-C6-C7 178° | 5.9
4: O1-C2-N3-C4 -37°; C4-C5-C6-C7 -43° | 9.3
5: O1-C2-N3-C4 -33°; C4-C5-C6-C7 175° | 20.2

**O=CN1C[C@@H]1CCO**

1: O1-C2-N3-C4 36°; C4-C5-C6-C7 -37°; C5-C6-C7-O8 -68°; C6-C7-O8-H17 56° | 0.0
2: O1-C2-N3-C4 36°; C4-C5-C6-C7 -133°; C5-C6-C7-O8 72°; C6-C7-O8-H17 -36° | 2.0
3: O1-C2-N3-C4 40°; C4-C5-C6-C7 88°; C5-C6-C7-O8 63°; C6-C7-O8-H17 -178° | 4.4
4: O1-C2-N3-C4 39°; C4-C5-C6-C7 -147°; C5-C6-C7-O8 -178°; C6-C7-O8-H17 -68° | 6.8
5: O1-C2-N3-C4 -115°; C4-C5-C6-C7 -147°; C5-C6-C7-O8 178°; C6-C7-O8-H17 67° | 7.2

**O=CN1C[C@@H]1Oc1ccccc1**

1: O1-C2-N3-C4 37°; C4-C5-O6-C7 -156°; C5-O6-C7-C8 7° | 0.0
2: O1-C2-N3-C4 40°; C4-C5-O6-C7 89°; C5-O6-C7-C8 -6° | 3.2